Bonds broken and formed (calculated, gas phase, 298.15 K, bond dissociation enthalpies in kJ/mol, from a machine-learned potential, ±2 kJ/mol)

O=CC(O)C(O)C=O + water (O) -> formic acid (O=CO) + O=CC(O)CO; broken C-C in O=CC(O)C(O)C=O 332.1, O-H in water (O) 496.4; formed C-O in formic acid (O=CO) 456.8, C-H in O=CC(O)CO 397.1; ΔH 828.5 - 853.9 = -25.4 kJ/mol